Reaction enthalpies from bond strengths, computed (isolated molecules, 298.15 K, bond dissociation enthalpies in kJ/mol, from a machine-learned potential, ±3 kJ/mol)

CC(=O)CCC(Cl)c1ccc(F)cc1 + O → O=C(O)CCC(Cl)c1ccc(F)cc1 + C; broken C-C in CC(=O)CCC(Cl)c1ccc(F)cc1 358, O-H in O 496; formed C-O in O=C(O)CCC(Cl)c1ccc(F)cc1 461, C-H in C 438; ΔH 854 - 899 = -45 kJ/mol